## Tautomeric equilibria, calculated (gas phase, 298.15 K, ±0.014 to 0.03 eV)

| tautomer A | tautomer B | ΔH (A to B) (eV) | ΔG (A to B) (eV) | B at equilibrium (%) |
| --- | --- | --- | --- | --- |
| C=C(O)OC(C)=N | CC(=N)OC(C)=O | -0.855 | -0.899 | >99 |
| CC(=O)NC=NC(O)=CB(O)O | CC(=O)NC=NC(=O)CB(O)O | -0.494 | -0.476 | >99 |
| CC(O)=NC=NC(O)=CB(O)O | CC(=O)NC=NC(=O)CB(O)O | -1.200 | -1.185 | >99 |
| CC(=O)N=CN=C(O)CB(O)O | CC(=O)NC=NC(=O)CB(O)O | -0.407 | -0.422 | >99 |
| CC(O)=NC=NC(=O)CB(O)O | CC(=O)NC=NC(=O)CB(O)O | -0.472 | -0.471 | >99 |
| CC(O)C(O)C=C(O)O | CC(O)C(O)CC(=O)O | -0.964 | -0.985 | >99 |
| C=C(O)Oc1ccncc1Cc1ccccc1 | CC(=O)Oc1ccncc1Cc1ccccc1 | -1.052 | -1.069 | >99 |
| C=CC(N=C(O)c1ccccc1)SC | C=CC(NC(=O)c1ccccc1)SC | -0.447 | -0.468 | >99 |
| N#Cc1ccc(C=C(O)SCCO)cc1 | N#Cc1ccc(CC(=O)SCCO)cc1 | -0.609 | -0.617 | >99 |
| NC(C=C(O)O)CS | NC(CS)CC(=O)O | -0.912 | -0.936 | >99 |
| OC=C(O)C(O)Oc1ccccc1 | O=CC(O)C(O)Oc1ccccc1 | -0.311 | -0.293 | >99 |
| OCC(O)=C(O)Oc1ccccc1 | O=CC(O)C(O)Oc1ccccc1 | -0.488 | -0.470 | >99 |
| O=C(Oc1ccccc1)C(O)CO | O=CC(O)C(O)Oc1ccccc1 | 0.488 | 0.515 | <1 |
| O=C(CO)C(O)Oc1ccccc1 | O=CC(O)C(O)Oc1ccccc1 | 0.013 | 0.044 | 15 |